Distorted molecules: calculated positions (bohr) and forces (hartree/bohr, ±0.00018); atoms in the order of the SMILES, hydrogens last

## N#CCOC(=O)CN

Energy above the relaxed shape: 0.0728 hartree

atom  x (bohr)  y (bohr)  z (bohr)  Fx (hartree/bohr)  Fy (hartree/bohr)  Fz (hartree/bohr)
N1    -6.364    1.567     1.849     -0.0085            -0.0020            0.0071
C2    -4.262    1.629     2.438     -0.0269            0.0026             -0.0367
C3    -1.638    1.775     2.646     -0.0059            -0.0379            0.1776
O4    -0.203    -0.307    2.101     0.0059             0.0034             -0.0450
C5    0.501     0.156     -0.324    0.0226             -0.0261            -0.0216
O6    0.031     2.094     -1.403    -0.0007            -0.0034            -0.0007
C7    1.920     -2.079    -1.403    0.0005             0.0031             -0.0028
N8    2.821     -1.755    -3.954    0.0008             -0.0007            -0.0004
H9    -0.796    3.505     2.794     0.0206             0.0436             -0.0176
H10   -1.517    1.337     5.272     -0.0084            0.0179             -0.0605
H11   0.663     -3.707    -1.300    -0.0004            -0.0002            0.0002
H12   3.491     -2.491    -0.137    0.0004             -0.0002            0.0003
H13   3.969     -0.231    -4.057    0.0001             0.0000             -0.0001
H14   1.357     -1.392    -5.126    -0.0001            0.0000             0.0000

## N#CCSSCC1CCC1

Energy above the relaxed shape: 0.0745 hartree

atom  x (bohr)  y (bohr)  z (bohr)  Fx (hartree/bohr)  Fy (hartree/bohr)  Fz (hartree/bohr)
N1    1.972     -6.822    0.974     0.1238             -0.0073            -0.0158
C2    -0.114    -6.814    1.182     -0.1487            0.0263             0.0281
C3    -2.895    -6.270    1.666     0.0263             -0.0451            -0.0407
S4    -4.062    -3.342    0.679     0.0081             0.0263             -0.0118
S5    -2.159    -1.003    3.045     -0.0277            0.0039             0.0321
C6    0.771     -0.040    1.690     -0.0582            -0.0608            -0.0995
C7    0.173     1.534     -0.727    0.0892             -0.0180            0.0339
C8    -0.631    4.166     -0.440    -0.1100            -0.0167            -0.0943
C9    1.152     5.131     -2.531    0.0361             -0.0386            0.0999
C10   2.759     2.571     -1.831    -0.0314            0.0162             -0.0551
H11   -3.401    -6.555    3.571     0.0002             -0.0088            0.0215
H12   -3.856    -7.661    0.408     -0.0014            0.0065             0.0138
H13   1.581     1.000     3.033     0.0399             0.0388             0.0542
H14   1.647     -1.893    1.205     0.0101             0.0228             0.0046
H15   -0.850    0.532     -2.084    -0.0147            -0.0194            -0.0196
H16   -2.900    4.244     -0.622    0.0484             0.0111             -0.0023
H17   -0.304    4.795     1.242     0.0279             0.0448             0.1025
H18   2.025     6.873     -2.095    0.0091             0.0186             -0.0038
H19   0.381     4.986     -4.227    -0.0310            -0.0023            -0.0777
H20   3.597     1.678     -3.539    -0.0047            0.0004             0.0149
H21   4.191     2.943     -0.475    0.0088             0.0013             0.0154

## CC#CC(=O)CC(=O)c1cccs1

Energy above the relaxed shape: 0.2875 hartree

atom  x (bohr)  y (bohr)  z (bohr)  Fx (hartree/bohr)  Fy (hartree/bohr)  Fz (hartree/bohr)
C1    -6.996    -3.622    -0.352    0.0105             0.1748             -0.0601
C2    -4.438    -3.647    0.255     0.1962             0.0343             -0.0278
C3    -2.013    -3.217    0.129     -0.0977            -0.0330            0.0063
C4    0.786     -3.255    0.527     -0.0253            -0.1256            -0.1377
O5    2.156     -4.720    -0.910    -0.0449            0.0657             0.0586
C6    1.442     -1.823    2.538     0.0410             0.0787             0.0886
C7    0.918     1.083     2.053     -0.3143            -0.2500            0.3674
O8    -1.079    1.810     3.681     0.0825             -0.0141            -0.0727
C9    1.974     2.413     0.694     0.1483             0.2782             -0.2810
C10   3.579     1.849     -1.221    0.0887             -0.0361            -0.0386
C11   4.232     3.906     -2.942    0.0378             -0.0128            0.0278
C12   3.284     6.217     -2.157    -0.0587            -0.0454            -0.0080
S13   0.615     5.637     -0.162    0.0436             -0.0155            0.0209
H14   -7.505    -3.006    -2.432    0.0180             -0.0166            0.0386
H15   -7.525    -1.964    0.823     -0.0270            -0.0218            -0.0004
H16   -7.451    -5.294    -0.031    -0.0761            -0.1430            0.0357
H17   0.605     -2.661    4.360     0.0041             0.0265             -0.0283
H18   3.402     -1.603    2.837     0.0320             -0.0202            0.0033
H19   4.910     -0.117    -1.330    -0.0474            0.0554             0.0039
H20   5.919     3.667     -4.187    -0.0225            0.0044             0.0063
H21   3.068     7.846     -3.311    0.0112             0.0160             -0.0030

## ClC[C@@H]1C[C@@H]1c1ccc(Cl)cc1

Energy above the relaxed shape: 0.3100 hartree

atom  x (bohr)  y (bohr)  z (bohr)  Fx (hartree/bohr)  Fy (hartree/bohr)  Fz (hartree/bohr)
Cl1   4.096     4.556     0.877     0.0027             -0.0084            -0.0049
C2    1.174     3.480     2.568     -0.0380            0.1614             -0.1348
C3    -0.999    3.840     0.541     0.0754             0.0257             0.0335
C4    -3.348    2.797     1.013     -0.1395            -0.0360            0.0767
C5    -2.030    1.613     -0.958    -0.0212            0.1343             -0.1461
C6    -0.396    -0.298    -1.151    0.0444             -0.1628            0.0653
C7    -1.416    -2.569    0.452     -0.1767            0.3668             -0.0221
C8    -0.407    -4.445    0.304     0.2529             -0.4507            -0.0150
C9    2.284     -5.180    -0.863    -0.1426            0.2300             0.0082
Cl10  3.657     -7.616    -1.076    0.0784             -0.1779            0.0003
C11   3.074     -3.102    -2.150    0.0890             -0.0216            -0.0517
C12   1.994     -0.719    -2.194    -0.0730            0.0308             0.0056
H13   1.253     5.113     3.630     -0.0153            0.0123             0.0490
H14   1.593     1.830     2.959     0.0316             -0.1583            0.0585
H15   -0.904    5.660     -0.246    0.0012             0.0180             -0.0120
H16   -5.229    3.880     0.518     0.0420             -0.0254            0.0130
H17   -3.552    1.388     2.630     -0.0017            0.0307             -0.0102
H18   -2.738    2.406     -3.079    0.0196             -0.0200            0.0548
H19   -3.364    -2.527    1.186     0.0114             0.0102             -0.0018
H20   -0.933    -6.369    0.957     -0.0186            0.0182             0.0087
H21   4.941     -3.513    -3.502    -0.0473            0.0186             0.0378
H22   2.451     0.859     -3.345    0.0254             0.0041             -0.0125